Reaction energies (calculated, gas phase, 298.15 K, from a machine-learned potential, ±3 kJ/mol)

{"reaction": "C=Cc1cccc(CCCl)c1 + Br -> ClCCc1cccc(CCBr)c1", "type": "addition of hydrogen bromide to the C=C bond", "reaction_enthalpy_kj_per_mol": -63}
{"reaction": "C=Cc1cccc(CCCl)c1 + Br -> CC(Br)c1cccc(CCCl)c1", "type": "addition of hydrogen bromide to the C=C bond", "reaction_enthalpy_kj_per_mol": -69}
{"reaction": "C=Cc1cccc(CCCl)c1 + ClCl -> C=Cc1cccc(CC(Cl)Cl)c1 + Cl", "type": "chlorination of a saturated carbon", "reaction_enthalpy_kj_per_mol": -114}
{"reaction": "C=Cc1cccc(CCCl)c1 + O[N+](=O)[O-] -> C=Cc1ccc([N+](=O)[O-])c(CCCl)c1 + O", "type": "nitration of the aromatic ring with nitric acid", "reaction_enthalpy_kj_per_mol": -120}
{"reaction": "C=Cc1cccc(CCCl)c1 + ClCl -> C=Cc1cc(CCCl)ccc1Cl + Cl", "type": "chlorination of the aromatic ring", "reaction_enthalpy_kj_per_mol": -120}
{"reaction": "C=Cc1cccc(CCCl)c1 + C -> C=C + Cc1cccc(CCCl)c1", "type": "exchange of groups with methane", "reaction_enthalpy_kj_per_mol": 29}
{"reaction": "C=Cc1cccc(CCCl)c1 + O -> CC(O)c1cccc(CCCl)c1", "type": "addition of water to the C=C bond", "reaction_enthalpy_kj_per_mol": -41}
{"reaction": "C=Cc1cccc(CCCl)c1 -> C=Cc1cccc(C=C)c1 + Cl", "type": "loss of hydrogen chloride", "reaction_enthalpy_kj_per_mol": 54}
{"reaction": "C=Cc1cccc(CCO)c1 + ClCl -> C=Cc1ccc(Cl)c(CCO)c1 + Cl", "type": "chlorination of the aromatic ring", "reaction_enthalpy_kj_per_mol": -124}
{"reaction": "C=Cc1cccc(CCO)c1 + BrBr -> OCCc1cccc(C(Br)CBr)c1", "type": "addition of bromine to the C=C bond", "reaction_enthalpy_kj_per_mol": -113}
{"reaction": "C=Cc1cccc(CCO)c1 + Br -> OCCc1cccc(CCBr)c1", "type": "addition of hydrogen bromide to the C=C bond", "reaction_enthalpy_kj_per_mol": -63}
{"reaction": "C=Cc1cccc(CCO)c1 + Br -> CC(Br)c1cccc(CCO)c1", "type": "addition of hydrogen bromide to the C=C bond", "reaction_enthalpy_kj_per_mol": -69}
{"reaction": "C=Cc1cccc(CCO)c1 + ClCl -> C=Cc1cccc(C(Cl)CO)c1 + Cl", "type": "chlorination of a saturated carbon", "reaction_enthalpy_kj_per_mol": -126}
{"reaction": "C=Cc1cccc(CCO)c1 + C -> C=Cc1cccc(C)c1 + CCO", "type": "exchange of groups with methane", "reaction_enthalpy_kj_per_mol": 16}
{"reaction": "C=Cc1cccc(CCO)c1 + C -> C=C + Cc1cccc(CCO)c1", "type": "exchange of groups with methane", "reaction_enthalpy_kj_per_mol": 29}
{"reaction": "C=Cc1cccc(CCO)c1 + Cl -> OCCc1cccc(CCCl)c1", "type": "addition of hydrogen chloride to the C=C bond", "reaction_enthalpy_kj_per_mol": -56}
{"reaction": "C=Cc1cccc(CCOC)c1 + O[N+](=O)[O-] -> C=Cc1cc(CCOC)cc([N+](=O)[O-])c1 + O", "type": "nitration of the aromatic ring with nitric acid", "reaction_enthalpy_kj_per_mol": -130}
{"reaction": "C=Cc1cccc(CCOC)c1 + [H][H] -> CCc1cccc(CCOC)c1", "type": "hydrogenation of the C=C bond", "reaction_enthalpy_kj_per_mol": -118}
{"reaction": "C=Cc1cccc(CCOC)c1 + Br -> COCCc1cccc(C(C)Br)c1", "type": "addition of hydrogen bromide to the C=C bond", "reaction_enthalpy_kj_per_mol": -69}
{"reaction": "C=Cc1cccc(CCOC)c1 + O -> COCCc1cccc(C(C)O)c1", "type": "addition of water to the C=C bond", "reaction_enthalpy_kj_per_mol": -41}
{"reaction": "C=Cc1cccc(CCOC)c1 + C -> C=Cc1cccc(CC)c1 + COC", "type": "exchange of groups with methane", "reaction_enthalpy_kj_per_mol": 25}
{"reaction": "C=Cc1cccc(CCOC)c1 + Cl -> COCCc1cccc(C(C)Cl)c1", "type": "addition of hydrogen chloride to the C=C bond", "reaction_enthalpy_kj_per_mol": -60}
{"reaction": "C=Cc1cccc(CCOC)c1 + Br -> COCCc1cccc(CCBr)c1", "type": "addition of hydrogen bromide to the C=C bond", "reaction_enthalpy_kj_per_mol": -64}
{"reaction": "C=Cc1cccc(CCOC)c1 + Cl -> COCCc1cccc(CCCl)c1", "type": "addition of hydrogen chloride to the C=C bond", "reaction_enthalpy_kj_per_mol": -54}
{"reaction": "C=Cc1cccc(CCl)c1 + ClCl -> C=Cc1ccc(Cl)c(CCl)c1 + Cl", "type": "chlorination of the aromatic ring", "reaction_enthalpy_kj_per_mol": -122}
{"reaction": "C=Cc1cccc(CCl)c1 + C -> C=C + Cc1cccc(CCl)c1", "type": "exchange of groups with methane", "reaction_enthalpy_kj_per_mol": 28}
{"reaction": "C=Cc1cccc(CCl)c1 + C=CC=C -> ClCc1cccc(C2CC=CCC2)c1", "type": "Diels-Alder reaction with 1,3-butadiene", "reaction_enthalpy_kj_per_mol": -158}
{"reaction": "C=Cc1cccc(CCl)c1 + O[N+](=O)[O-] -> C=Cc1cc(CCl)ccc1[N+](=O)[O-] + O", "type": "nitration of the aromatic ring with nitric acid", "reaction_enthalpy_kj_per_mol": -110}
{"reaction": "C=Cc1cccc(CCl)c1 + O -> OCCc1cccc(CCl)c1", "type": "addition of water to the C=C bond", "reaction_enthalpy_kj_per_mol": -32}
{"reaction": "C=Cc1cccc(CCl)c1 + O -> CC(O)c1cccc(CCl)c1", "type": "addition of water to the C=C bond", "reaction_enthalpy_kj_per_mol": -42}
{"reaction": "C=Cc1cccc(CCl)c1 + O[N+](=O)[O-] -> C=Cc1ccc([N+](=O)[O-])c(CCl)c1 + O", "type": "nitration of the aromatic ring with nitric acid", "reaction_enthalpy_kj_per_mol": -113}
{"reaction": "C=Cc1cccc(CCl)c1 + Cl -> ClCCc1cccc(CCl)c1", "type": "addition of hydrogen chloride to the C=C bond", "reaction_enthalpy_kj_per_mol": -54}
{"reaction": "CC#Cc1cccc(CC(C)C)c1 + ClCl -> CC(C)Cc1cccc(C#CCCl)c1 + Cl", "type": "chlorination of a saturated carbon", "reaction_enthalpy_kj_per_mol": -101}
{"reaction": "CC#Cc1cccc(CC(C)C)c1 + ClCl -> CC#Cc1cc(CC(C)C)ccc1Cl + Cl", "type": "chlorination of the aromatic ring", "reaction_enthalpy_kj_per_mol": -121}
{"reaction": "CC#Cc1cccc(CC(C)C)c1 + C -> CC#Cc1cccc(CC)c1 + CCC", "type": "exchange of groups with methane", "reaction_enthalpy_kj_per_mol": 21}
{"reaction": "CC#Cc1cccc(CC(C)C)c1 + O[N+](=O)[O-] -> CC#Cc1cc(CC(C)C)ccc1[N+](=O)[O-] + O", "type": "nitration of the aromatic ring with nitric acid", "reaction_enthalpy_kj_per_mol": -113}
{"reaction": "CC#Cc1cccc(CC(C)C)c1 + ClCl -> CC#Cc1cccc(CC(C)C)c1Cl + Cl", "type": "chlorination of the aromatic ring", "reaction_enthalpy_kj_per_mol": -122}
{"reaction": "CC#Cc1cccc(CC(C)C)c1 + [H][H] -> CC=Cc1cccc(CC(C)C)c1", "type": "hydrogenation of the C#C bond to C=C", "reaction_enthalpy_kj_per_mol": -162}
{"reaction": "CC#Cc1cccc(CC(C)C)c1 + O[N+](=O)[O-] -> CC#Cc1ccc([N+](=O)[O-])c(CC(C)C)c1 + O", "type": "nitration of the aromatic ring with nitric acid", "reaction_enthalpy_kj_per_mol": -119}
{"reaction": "CC#Cc1cccc(CC(C)C)c1 + ClCl -> CC#Cc1cccc(CC(C)(C)Cl)c1 + Cl", "type": "chlorination of a saturated carbon", "reaction_enthalpy_kj_per_mol": -139}
{"reaction": "CC#Cc1cccc(Cc2ccc(Cl)cc2)c1 + C -> C#Cc1cccc(Cc2ccc(Cl)cc2)c1 + CC", "type": "exchange of groups with methane", "reaction_enthalpy_kj_per_mol": 30}
{"reaction": "CC#Cc1cccc(Cc2ccc(Cl)cc2)c1 + [H][H] -> CC=Cc1cccc(Cc2ccc(Cl)cc2)c1", "type": "hydrogenation of the C#C bond to C=C", "reaction_enthalpy_kj_per_mol": -163}
{"reaction": "CC#Cc1cccc(Cc2ccc(Cl)cc2)c1 + O[N+](=O)[O-] -> CC#Cc1cc(Cc2ccc(Cl)cc2)cc([N+](=O)[O-])c1 + O", "type": "nitration of the aromatic ring with nitric acid", "reaction_enthalpy_kj_per_mol": -126}
{"reaction": "CC#Cc1cccc(Cc2ccc(Cl)cc2)c1 + C -> CC#Cc1cccc(C)c1 + Cc1ccc(Cl)cc1", "type": "exchange of groups with methane", "reaction_enthalpy_kj_per_mol": 11}
{"reaction": "CC#Cc1cccc(Cc2ccc(Cl)cc2)c1 + ClCl -> CC#Cc1cccc(C(Cl)c2ccc(Cl)cc2)c1 + Cl", "type": "chlorination of a saturated carbon", "reaction_enthalpy_kj_per_mol": -116}
{"reaction": "CC#Cc1cccc(Cc2ccc(Cl)cc2)c1 + ClCl -> CC#Cc1cccc(Cc2ccc(Cl)cc2Cl)c1 + Cl", "type": "chlorination of the aromatic ring", "reaction_enthalpy_kj_per_mol": -123}
{"reaction": "CC#Cc1cccc(Cc2ccc(Cl)cc2)c1 + ClCl -> CC#Cc1ccc(Cl)c(Cc2ccc(Cl)cc2)c1 + Cl", "type": "chlorination of the aromatic ring", "reaction_enthalpy_kj_per_mol": -125}
{"reaction": "CC#Cc1cccc(Cc2ccc(Cl)cc2)c1 + O[N+](=O)[O-] -> CC#Cc1cccc(Cc2ccc(Cl)cc2)c1[N+](=O)[O-] + O", "type": "nitration of the aromatic ring with nitric acid", "reaction_enthalpy_kj_per_mol": -111}
{"reaction": "CC(=O)CCc1cccc(C(=O)O)c1 + O[N+](=O)[O-] -> CC(=O)CCc1cc(C(=O)O)cc([N+](=O)[O-])c1 + O", "type": "nitration of the aromatic ring with nitric acid", "reaction_enthalpy_kj_per_mol": -123}
{"reaction": "CC(=O)CCc1cccc(C(=O)O)c1 + ClCl -> CC(=O)CCc1ccc(Cl)c(C(=O)O)c1 + Cl", "type": "chlorination of the aromatic ring", "reaction_enthalpy_kj_per_mol": -100}
{"reaction": "CC(=O)CCc1cccc(C(=O)O)c1 + ClCl -> CC(=O)C(Cl)Cc1cccc(C(=O)O)c1 + Cl", "type": "chlorination of a saturated carbon", "reaction_enthalpy_kj_per_mol": -117}
{"reaction": "CC(=O)CCc1cccc(C(=O)O)c1 + ClCl -> CC(=O)CCc1cccc(C(=O)O)c1Cl + Cl", "type": "chlorination of the aromatic ring", "reaction_enthalpy_kj_per_mol": -102}
{"reaction": "CC(=O)CCc1cccc(C(=O)O)c1 + CO -> COC(C)(O)CCc1cccc(C(=O)O)c1", "type": "addition of methanol to the carbonyl group", "reaction_enthalpy_kj_per_mol": -32}
{"reaction": "CC(=O)CCc1cccc(C(=O)O)c1 + CN -> CN=C(C)CCc1cccc(C(=O)O)c1 + O", "type": "imine formation with methylamine", "reaction_enthalpy_kj_per_mol": 4}
{"reaction": "CC(=O)CCc1cccc(C(=O)O)c1 + C -> CC=O + CCCc1cccc(C(=O)O)c1", "type": "exchange of groups with methane", "reaction_enthalpy_kj_per_mol": 43}
{"reaction": "CC(=O)CCc1cccc(C(=O)O)c1 + CN -> CNC(=O)c1cccc(CCC(C)=O)c1 + O", "type": "condensation of the acid with methylamine", "reaction_enthalpy_kj_per_mol": -22}
{"reaction": "CC(=O)CCc1cccc(C=O)c1 + O -> CC(O)(O)CCc1cccc(C=O)c1", "type": "hydration of the carbonyl group", "reaction_enthalpy_kj_per_mol": -20}
{"reaction": "CC(=O)CCc1cccc(C=O)c1 + NO -> CC(CCc1cccc(C=O)c1)=NO + O", "type": "oxime formation", "reaction_enthalpy_kj_per_mol": -44}
{"reaction": "CC(=O)CCc1cccc(C=O)c1 + O[N+](=O)[O-] -> CC(=O)CCc1ccc([N+](=O)[O-])c(C=O)c1 + O", "type": "nitration of the aromatic ring with nitric acid", "reaction_enthalpy_kj_per_mol": -105}
{"reaction": "CC(=O)CCc1cccc(C=O)c1 + [H][H] -> CC(=O)CCc1cccc(CO)c1", "type": "hydrogenation of the C=O bond", "reaction_enthalpy_kj_per_mol": -56}
{"reaction": "CC(=O)CCc1cccc(C=O)c1 + O[N+](=O)[O-] -> CC(=O)CCc1cc(C=O)cc([N+](=O)[O-])c1 + O", "type": "nitration of the aromatic ring with nitric acid", "reaction_enthalpy_kj_per_mol": -123}
{"reaction": "CC(=O)CCc1cccc(C=O)c1 + OO -> CC(=O)CCc1cccc(C(=O)O)c1 + O", "type": "oxidation of the C(=O)-H group with hydrogen peroxide", "reaction_enthalpy_kj_per_mol": -364}
{"reaction": "CC(=O)CCc1cccc(C=O)c1 + C -> CC=O + CCCc1cccc(C=O)c1", "type": "exchange of groups with methane", "reaction_enthalpy_kj_per_mol": 43}
{"reaction": "CC(=O)CCc1cccc(C=O)c1 + C -> CC + O=CCCc1cccc(C=O)c1", "type": "exchange of groups with methane", "reaction_enthalpy_kj_per_mol": 43}
{"reaction": "CC(=O)CCc1cccc(Cl)c1 + C -> CC(C)=O + CCc1cccc(Cl)c1", "type": "exchange of groups with methane", "reaction_enthalpy_kj_per_mol": 14}
{"reaction": "CC(=O)CCc1cccc(Cl)c1 + ClCl -> CC(=O)CC(Cl)c1cccc(Cl)c1 + Cl", "type": "chlorination of a saturated carbon", "reaction_enthalpy_kj_per_mol": -121}
{"reaction": "CC(=O)CCc1cccc(Cl)c1 + C -> CCC(C)=O + Cc1cccc(Cl)c1", "type": "exchange of groups with methane", "reaction_enthalpy_kj_per_mol": 13}
{"reaction": "CC(=O)CCc1cccc(Cl)c1 + O[N+](=O)[O-] -> CC(=O)CCc1cc(Cl)ccc1[N+](=O)[O-] + O", "type": "nitration of the aromatic ring with nitric acid", "reaction_enthalpy_kj_per_mol": -118}
{"reaction": "CC(=O)CCc1cccc(Cl)c1 + CO -> COC(C)(O)CCc1cccc(Cl)c1", "type": "addition of methanol to the carbonyl group", "reaction_enthalpy_kj_per_mol": -33}
{"reaction": "CC(=O)CCc1cccc(Cl)c1 + O[N+](=O)[O-] -> CC(=O)CCc1cccc(Cl)c1[N+](=O)[O-] + O", "type": "nitration of the aromatic ring with nitric acid", "reaction_enthalpy_kj_per_mol": -103}
{"reaction": "CC(=O)CCc1cccc(Cl)c1 + ClCl -> CC(=O)CCc1ccc(Cl)c(Cl)c1 + Cl", "type": "chlorination of the aromatic ring", "reaction_enthalpy_kj_per_mol": -114}
{"reaction": "CC(=O)CCc1cccc(Cl)c1 + [H][H] -> CC(O)CCc1cccc(Cl)c1", "type": "hydrogenation of the C=O bond", "reaction_enthalpy_kj_per_mol": -58}
{"reaction": "CC(=O)CCc1cccc(OC(C)=O)c1 + NO -> CC(=O)Oc1cccc(CCC(C)=NO)c1 + O", "type": "oxime formation", "reaction_enthalpy_kj_per_mol": -47}
{"reaction": "CC(=O)CCc1cccc(OC(C)=O)c1 + C#N -> CC(=O)Oc1cccc(CCC(C)(O)C#N)c1", "type": "addition of hydrogen cyanide to the carbonyl group", "reaction_enthalpy_kj_per_mol": -47}
{"reaction": "CC(=O)CCc1cccc(OC(C)=O)c1 + ClCl -> CC(=O)Oc1cccc(CC(Cl)C(C)=O)c1 + Cl", "type": "chlorination of a saturated carbon", "reaction_enthalpy_kj_per_mol": -119}
{"reaction": "CC(=O)CCc1cccc(OC(C)=O)c1 + CN -> CN=C(C)CCc1cccc(OC(C)=O)c1 + O", "type": "imine formation with methylamine", "reaction_enthalpy_kj_per_mol": -1}
{"reaction": "CC(=O)CCc1cccc(OC(C)=O)c1 + O -> CC(=O)Oc1cccc(CCC(C)(O)O)c1", "type": "hydration of the carbonyl group", "reaction_enthalpy_kj_per_mol": -24}
{"reaction": "CC(=O)CCc1cccc(OC(C)=O)c1 + O[N+](=O)[O-] -> CC(=O)CCc1cc(OC(C)=O)cc([N+](=O)[O-])c1 + O", "type": "nitration of the aromatic ring with nitric acid", "reaction_enthalpy_kj_per_mol": -128}
{"reaction": "CC(=O)CCc1cccc(OC(C)=O)c1 + C -> CC(=O)Oc1cccc(C)c1 + CCC(C)=O", "type": "exchange of groups with methane", "reaction_enthalpy_kj_per_mol": 15}
{"reaction": "CC(=O)CCc1cccc(OC(C)=O)c1 + CO -> COC(C)(O)CCc1cccc(OC(C)=O)c1", "type": "addition of methanol to the carbonyl group", "reaction_enthalpy_kj_per_mol": -31}
{"reaction": "CC(=O)CCc1cccc(P(C)C)c1 + O[N+](=O)[O-] -> CC(=O)CCc1cc(P(C)C)ccc1[N+](=O)[O-] + O", "type": "nitration of the aromatic ring with nitric acid", "reaction_enthalpy_kj_per_mol": -123}
{"reaction": "CC(=O)CCc1cccc(P(C)C)c1 + NO -> CC(CCc1cccc(P(C)C)c1)=NO + O", "type": "oxime formation", "reaction_enthalpy_kj_per_mol": -44}
{"reaction": "CC(=O)CCc1cccc(P(C)C)c1 + CN -> CN=C(C)CCc1cccc(P(C)C)c1 + O", "type": "imine formation with methylamine", "reaction_enthalpy_kj_per_mol": 1}
{"reaction": "CC(=O)CCc1cccc(P(C)C)c1 + [H][H] -> CC(O)CCc1cccc(P(C)C)c1", "type": "hydrogenation of the C=O bond", "reaction_enthalpy_kj_per_mol": -55}
{"reaction": "CC(=O)CCc1cccc(P(C)C)c1 + CO -> COC(C)(O)CCc1cccc(P(C)C)c1", "type": "addition of methanol to the carbonyl group", "reaction_enthalpy_kj_per_mol": -31}
{"reaction": "CC(=O)CCc1cccc(P(C)C)c1 + ClCl -> CC(=O)CCc1cccc(P(C)C)c1Cl + Cl", "type": "chlorination of the aromatic ring", "reaction_enthalpy_kj_per_mol": -125}
{"reaction": "CC(=O)CCc1cccc(P(C)C)c1 + ClCl -> CC(=O)CC(Cl)c1cccc(P(C)C)c1 + Cl", "type": "chlorination of a saturated carbon", "reaction_enthalpy_kj_per_mol": -121}
{"reaction": "CC(=O)CCc1cccc(P(C)C)c1 + C -> CC + CP(C)c1cccc(CCC=O)c1", "type": "exchange of groups with methane", "reaction_enthalpy_kj_per_mol": 43}
{"reaction": "CC(=O)Cc1cccc(CC(F)(F)F)c1 + O[N+](=O)[O-] -> CC(=O)Cc1ccc([N+](=O)[O-])c(CC(F)(F)F)c1 + O", "type": "nitration of the aromatic ring with nitric acid", "reaction_enthalpy_kj_per_mol": -110}
{"reaction": "CC(=O)Cc1cccc(CC(F)(F)F)c1 + O[N+](=O)[O-] -> CC(=O)Cc1cc(CC(F)(F)F)cc([N+](=O)[O-])c1 + O", "type": "nitration of the aromatic ring with nitric acid", "reaction_enthalpy_kj_per_mol": -124}
{"reaction": "CC(=O)Cc1cccc(CC(F)(F)F)c1 + O -> CC(O)(O)Cc1cccc(CC(F)(F)F)c1", "type": "hydration of the carbonyl group", "reaction_enthalpy_kj_per_mol": -29}
{"reaction": "CC(=O)Cc1cccc(CC(F)(F)F)c1 + ClCl -> CC(=O)Cc1cc(CC(F)(F)F)ccc1Cl + Cl", "type": "chlorination of the aromatic ring", "reaction_enthalpy_kj_per_mol": -124}
{"reaction": "CC(=O)Cc1cccc(CC(F)(F)F)c1 + CN -> CN=C(C)Cc1cccc(CC(F)(F)F)c1 + O", "type": "imine formation with methylamine", "reaction_enthalpy_kj_per_mol": -5}
{"reaction": "CC(=O)Cc1cccc(CC(F)(F)F)c1 + ClCl -> O=C(CCl)Cc1cccc(CC(F)(F)F)c1 + Cl", "type": "chlorination of a saturated carbon", "reaction_enthalpy_kj_per_mol": -106}
{"reaction": "CC(=O)Cc1cccc(CC(F)(F)F)c1 + C#N -> CC(O)(C#N)Cc1cccc(CC(F)(F)F)c1", "type": "addition of hydrogen cyanide to the carbonyl group", "reaction_enthalpy_kj_per_mol": -52}
{"reaction": "CC(=O)Cc1cccc(CC(F)(F)F)c1 + ClCl -> CC(=O)Cc1ccc(Cl)c(CC(F)(F)F)c1 + Cl", "type": "chlorination of the aromatic ring", "reaction_enthalpy_kj_per_mol": -120}